Computed tautomers (gas phase, 298.15 K, ±0.6 kcal/mol)

tautomer A: tautomer B | ΔH (A to B) (kcal/mol) | ΔG (A to B) (kcal/mol)
O=C(O)c1c[nH]c2cc(CO)ccc12: OCc1ccc2c(c1)N=CC2=C(O)O | 28.7 | 28.4
O=C(O)c1c[nH]c2cc(CO)ccc12: O=C(O)C1C=Nc2cc(CO)ccc21 | 17.0 | 16.8